Relaxed molecules: computed positions (Å); atoms in no particular order

Positions:
C1 1.06 -3.35 1.14
C2 -2.06 1.89 1.21
C3 3.08 -1.47 1.09
C4 2.00 -0.18 -0.70
H5 -2.55 2.73 -2.53
C6 3.15 -2.52 1.99
H7 -1.92 1.68 2.26
C8 -2.42 2.49 -1.48
H9 1.16 1.15 -2.11
H10 -0.99 0.17 0.53
C11 -1.54 1.05 0.23
H12 3.99 -2.61 2.66
H13 0.16 -2.23 -0.44
C14 0.99 -2.30 0.24
H15 2.89 0.44 -0.69
C16 2.01 -1.33 0.20
H17 -1.97 -0.27 -2.52
H18 -3.50 4.22 -0.80
H19 2.18 -4.30 2.72
C20 -1.72 1.34 -1.12
C21 -1.19 0.42 -2.18
H22 3.88 -0.73 1.07
C23 -2.95 3.33 -0.52
H24 -0.85 1.00 -3.05
C25 1.04 0.25 -1.52
H26 0.27 -4.09 1.15
O27 -0.14 -0.41 -1.72
C28 2.13 -3.47 2.02
C29 -2.77 3.03 0.82
Cl30 -3.42 4.08 2.03

SMILES: Clc1ccc(CO/C=C\c2ccccc2)cc1

---

Positions:
C1 0.32 1.74 -2.55
H2 -2.10 -0.01 0.63
C3 -0.30 -1.16 0.77
H4 2.17 1.33 -1.44
C5 1.21 1.84 -1.29
H6 -2.21 -1.34 1.77
F7 -0.60 -3.22 1.90
H8 0.81 1.67 -3.51
C9 0.75 -0.12 0.40
C10 -1.56 -0.55 1.40
H11 -0.62 -1.69 -0.13
O12 -1.28 0.41 2.41
C13 0.28 -2.23 1.67
H14 -0.55 1.53 -0.07
H15 -1.36 0.29 -2.09
H16 -0.41 2.55 -2.58
H17 1.40 2.83 -0.87
F18 1.37 -2.79 1.15
C19 -0.29 0.46 -1.95
H20 -0.85 -0.04 3.14
H21 1.60 -0.63 -0.07
C22 0.21 0.92 -0.56
H23 1.12 0.37 1.30
F24 0.62 -1.74 2.88
H25 0.26 -0.43 -2.28

SMILES: OC[C@@H](CC1CCC1)C(F)(F)F

---

Positions:
O1 -3.16 1.61 -0.85
O2 -0.34 0.52 0.87
F3 1.99 -2.88 0.06
N4 -2.24 0.87 -0.54
H5 0.15 -2.08 -0.01
H6 -1.07 2.38 0.31
S7 0.97 1.64 -1.14
C8 0.74 0.57 0.05
H9 -2.04 1.39 1.47
C10 1.66 -0.57 0.39
C11 1.17 -1.83 -0.31
H12 1.65 -0.73 1.46
H13 1.22 -1.73 -1.39
H14 2.66 -0.34 0.05
O15 -1.97 -0.20 -1.03
C16 -1.39 1.38 0.61

SMILES: O=[N+]([O-])COC(=S)CCF

---

Positions:
C1 0.09 -2.70 2.65
N2 1.35 1.52 -1.17
O3 1.62 -1.36 1.72
C4 -0.60 0.50 -0.62
H5 2.47 0.44 0.15
H6 -2.17 3.10 -3.52
C7 0.41 -0.05 0.14
H8 -0.36 -3.45 3.27
H9 -2.54 1.76 -2.30
C10 -0.52 2.37 -2.43
C11 -1.81 2.41 -2.76
H12 -1.64 0.23 -0.61
C13 0.41 -1.08 1.15
N14 1.55 0.60 -0.22
C15 1.40 -2.35 2.63
H16 0.19 3.02 -2.90
C17 0.04 1.47 -1.43
H18 2.27 -2.70 3.16
H19 -1.60 -1.86 1.42
C20 -0.56 -1.87 1.68

SMILES: C=Cc1cc(-c2ccco2)[nH]n1

---

Positions:
Cl1 -0.46 2.48 2.00
C2 -0.19 0.78 2.55
H3 -0.79 -2.71 -0.97
S4 -1.11 -0.27 -2.51
H5 1.98 0.50 2.51
H6 1.22 -0.52 -1.82
C7 0.24 -0.82 -1.49
H8 1.02 -2.74 -0.74
C9 0.03 -0.89 0.01
H10 -1.15 1.65 -1.06
H11 -0.97 -0.62 0.33
H12 -0.17 0.83 3.63
H13 -1.07 0.22 2.24
H14 2.13 -0.84 0.56
C15 -1.05 1.49 -2.13
C16 0.12 -2.15 -0.82
C17 1.15 -0.51 0.88
H18 -0.13 1.93 -2.49
C19 1.07 0.24 1.99
H20 -1.89 1.95 -2.65

SMILES: CS[C@@H]1C[C@H]1/C=C\CCl

---

Positions:
C1 -0.44 0.22 1.68
H2 -1.37 1.85 0.59
H3 -1.84 0.87 -1.44
O4 0.53 1.12 2.23
H5 -1.17 0.09 2.48
H6 -2.81 -2.02 -0.11
C7 -1.10 -1.19 -1.16
H8 0.03 -0.74 1.49
C9 2.88 3.36 1.10
H10 -1.61 -3.22 -0.61
C11 0.40 -1.46 -1.29
H12 0.57 -2.47 -1.67
C13 -1.74 -1.36 -2.54
C14 -1.36 0.23 -0.70
H15 1.44 1.29 0.40
H16 3.46 4.20 1.45
H17 2.66 2.45 2.99
H18 -2.81 -1.18 -2.50
H19 -1.58 -2.37 -2.91
C20 2.46 2.41 1.93
C21 -1.09 0.81 0.47
H22 -1.30 -2.18 0.78
H23 2.67 3.31 0.04
C24 -1.74 -2.21 -0.21
H25 0.92 -1.37 -0.33
H26 0.86 -0.75 -1.98
H27 -1.30 -0.67 -3.26
Cl28 2.71 -0.26 1.63
C29 1.66 1.25 1.46

SMILES: C=C[C@@H](Cl)OC/C=C\C(C)(C)C